**Calculated enthalpies of isomers (gas phase, 298.15 K, ±0.5 kcal/mol)**

**C9H15NO**

isomer: ΔH relative to the lowest isomer listed (kcal/mol)
- C#CC/N=C(\CC(C)C)OC: 36.7
- C#CC/C(=N\CC(C)C)OC: 36.2
- O=C(CC1CC1)NCC1CC1: 14.1
- C#CCNC(=O)CC(C)(C)C: 11.4
- C#CCCC(=O)NCC(C)C: 9.6
- CC/C=N/C(=O)CC1CCC1: 7.7
- C#CCC(=O)NCC(C)(C)C: 7.0
- C=CCNC(=O)CC1CCC1: 6.9
- C=C(C)CNC(=O)CC1CC1: 4.8
- C=C(C)CC(=O)NCC1CC1: 3.8
- C=CCCNC(=O)CCC=C: 1.6
- C=C(C)CC(=O)/N=C/C(C)C: 0.0

**C10H8O4**

- CC(=O)Oc1ccc(-c2ccco2)o1: 27.5
- CC(=O)Oc1ccc2cc(O)oc2c1: 3.6
- COC(=O)c1ccc2cc(O)oc2c1: 1.3
- COc1cc2ccc(C(=O)O)cc2o1: 1.1
- O=C(O)c1cc2ccc(CO)cc2o1: 0.0

**C9H17NS**

- C=C[C@H](S/C=C\CC)N(C)C: 38.4
- C1CCC(SCC2CNC2)C1: 26.5
- C=C[C@H](S)N/C=C/C(C)(C)C: 24.4
- C1CNC[C@H](SCC2CC2)C1: 23.5
- C1C[C@H]2CCNCSC[C@@H]2C1: 7.5
- C1CNCC[C@H]2CSC[C@@H]2C1: 4.9
- C1CS[C@H]2CCNCC[C@@H]2C1: 2.1
- C1CCN[C@H]2SCC[C@H]2CC1: 2.0
- C1CC[C@H]2CCNC[C@@H]2SC1: 0.7
- CN[C@H]1CS[C@@H]2CCC[C@H]2C1: 0.2
- C1CC[C@H]2CSCN[C@@H]2CC1: 0.2
- C1CC[C@H]2NCSCC[C@@H]2C1: 0.0

**C14H21N5O3**

- O=C(Nc1nnon1)[C@H]1NC[C@H]2C[C@H](OCC3CCC3)C[C@@H]21: 10.8
- O=C(Nc1nnon1)[C@H]1NC[C@H]2C[C@H](OCC3CCC3)C[C@H]21: 2.0
- O=C(Nc1nnon1)[C@H]1NC[C@@H]2C[C@H](OCC3CCC3)C[C@@H]21: 1.5
- O=C(Nc1nnon1)[C@H]1NC[C@H]2C[C@@H](OCC3CCC3)C[C@H]21: 0.0

**C8H13O4P**

- COC(=O)C(=O)CCC(=O)P(C)C: 14.1
- CC(=O)OCC(=O)/C=C(\O)P(C)C: 6.0
- C=C[C@H](OC(=O)CC(=O)O)P(C)C: 3.6
- CP(C)/C=C/C(=O)OCCC(=O)O: 0.0

**C18H15ClN2O**

- OCCc1ccc(Cl)c(/C=C\c2cccc3ncccc23)n1: 1.4
- OCCc1ccc(Cl)c(/C=C/c2cccc3ncccc23)n1: 0.0

**C15H20N4O5**

- CC(=O)c1nncc(C[C@]2(C(=O)OC/C=N\O)CCC[C@@H]2CO)n1: 3.8
- CC(=O)c1nncc(C[C@]2(C(=O)OC/C=N\O)CCC[C@H]2CO)n1: 3.7
- CC(=O)c1nncc(C[C@]2(C(=O)OC/C=N/O)CCC[C@@H]2CO)n1: 3.3
- CC(=O)c1nncc(C[C@]2(C(=O)OC/C=N/O)CCC[C@H]2CO)n1: 0.0

**C12H14O**

- COc1cccc(/C=C/C2CC2)c1: 30.1
- C=Cc1cccc(/C=C/COC)c1: 25.6
- OCc1cccc(/C=C/C2CC2)c1: 24.1
- C=CCc1cccc(/C=C/CO)c1: 17.6
- CC(C)/C=C/c1cccc(C=O)c1: 0.0